Tautomers (calculated, isolated molecules, 298.15 K, ±0.03 eV)

tautomer A,tautomer B,ΔH (A to B) (eV),ΔG (A to B) (eV)
CCc1nc(CO)cc(C(F)(F)F)n1,CC=C1N=C(C(F)(F)F)C=C(CO)N1,1.004,0.979
CCc1nc(CO)cc(C(F)(F)F)n1,CC=C1N=C(CO)C=C(C(F)(F)F)N1,0.935,0.909